Conformers, computed (gas phase, atoms numbered as in the SMILES, hydrogens last, from a machine-learned potential, ±0.4 kJ/mol)

CC(C)(C)CCc1cccc([N+](=O)[O-])c1

| conformer | shape | energy above the lowest (kJ/mol) |
| --- | --- | --- |
| 1 | C1-C2-C5-C6 -60°; C2-C5-C6-C7 -177°; C5-C6-C7-C8 -89°; C10-C11-N12-O13 -179° | 0.0 |
| 2 | C1-C2-C5-C6 -63°; C2-C5-C6-C7 174°; C5-C6-C7-C8 -163°; C10-C11-N12-O13 178° | 4.5 |
| 3 | C1-C2-C5-C6 70°; C2-C5-C6-C7 -70°; C5-C6-C7-C8 123°; C10-C11-N12-O13 -178° | 5.2 |
| 4 | C1-C2-C5-C6 53°; C2-C5-C6-C7 71°; C5-C6-C7-C8 59°; C10-C11-N12-O13 1° | 5.7 |

C=C[C@@H]1CCN(SC)C1

| conformer | shape | energy above the lowest (kJ/mol) |
| --- | --- | --- |
| 1 | C1-C2-C3-C4 -123°; C5-N6-S7-C8 121° | 0.0 |
| 2 | C1-C2-C3-C4 123°; C5-N6-S7-C8 -69° | 0.1 |
| 3 | C1-C2-C3-C4 -121°; C5-N6-S7-C8 -115° | 1.1 |
| 4 | C1-C2-C3-C4 -120°; C5-N6-S7-C8 -116° | 1.1 |

OCC=C=CCC1CC1

| conformer | shape | energy above the lowest (kJ/mol) |
| --- | --- | --- |
| 1 | H10-O1-C2-C3 56°; O1-C2-C3-C4 -118°; C4-C5-C6-C7 121°; C5-C6-C7-C8 83° | 0.0 |
| 2 | H10-O1-C2-C3 -57°; O1-C2-C3-C4 118°; C4-C5-C6-C7 119°; C5-C6-C7-C8 153° | 0.2 |
| 3 | H10-O1-C2-C3 -57°; O1-C2-C3-C4 120°; C4-C5-C6-C7 -120°; C5-C6-C7-C8 -152° | 0.2 |
| 4 | H10-O1-C2-C3 -56°; O1-C2-C3-C4 120°; C4-C5-C6-C7 116°; C5-C6-C7-C8 -153° | 1.2 |
| 5 | H10-O1-C2-C3 -57°; O1-C2-C3-C4 119°; C4-C5-C6-C7 107°; C5-C6-C7-C8 -42° | 3.3 |

CN(C)[C@@H](O)CS(C)(=O)=O

| conformer | shape | energy above the lowest (kJ/mol) |
| --- | --- | --- |
| 1 | C1-N2-C4-O5 -59°; N2-C4-O5-H18 180°; N2-C4-C6-S7 164°; C4-C6-S7-C8 -76°; hydrogen bond O5-H···O10 2.02 Å | 0.0 |
| 2 | C1-N2-C4-O5 162°; N2-C4-O5-H18 -48°; N2-C4-C6-S7 162°; C4-C6-S7-C8 74° | 0.8 |
| 3 | C1-N2-C4-O5 49°; N2-C4-O5-H18 77°; N2-C4-C6-S7 -64°; C4-C6-S7-C8 76°; hydrogen bond O5-H···O9 1.90 Å | 1.2 |
| 4 | C1-N2-C4-O5 68°; N2-C4-O5-H18 178°; N2-C4-C6-S7 163°; C4-C6-S7-C8 169°; hydrogen bond O5-H···O9 2.03 Å | 1.3 |

O=S(=O)(O)OC1CCCCC1

| conformer | shape | energy above the lowest (kJ/mol) |
| --- | --- | --- |
| 1 | O1-S2-O4-H12 -30°; O1-S2-O5-C6 -174°; S2-O5-C6-C7 99°; O5 on C6 equatorial | 0.0 |
| 2 | O1-S2-O4-H12 25°; O1-S2-O5-C6 72°; S2-O5-C6-C7 107°; O5 on C6 equatorial | 6.1 |
| 3 | O1-S2-O4-H12 158°; O1-S2-O5-C6 30°; S2-O5-C6-C7 50°; O5 on C6 equatorial | 10.0 |
| 4 | O1-S2-O4-H12 166°; O1-S2-O5-C6 -81°; S2-O5-C6-C7 43°; O5 on C6 equatorial | 14.5 |
| 5 | O1-S2-O4-H12 26°; O1-S2-O5-C6 -170°; S2-O5-C6-C7 -29°; O5 on C6 equatorial | 17.8 |

C/C=C\C(F)(F)n1c(CCCC2CCC2)nnc1C(F)(F)F

| conformer | shape | energy above the lowest (kJ/mol) |
| --- | --- | --- |
| 1 | C2-C3-C4-F5 124°; C3-C4-N7-C8 80°; N7-C8-C9-C10 -158°; C8-C9-C10-C11 65°; C9-C10-C11-C12 58° | 0.0 |
| 2 | C2-C3-C4-F5 172°; C3-C4-N7-C8 57°; N7-C8-C9-C10 -164°; C8-C9-C10-C11 62°; C9-C10-C11-C12 52° | 0.2 |
| 3 | C2-C3-C4-F5 171°; C3-C4-N7-C8 49°; N7-C8-C9-C10 147°; C8-C9-C10-C11 -63°; C9-C10-C11-C12 -58° | 0.7 |
| 4 | C2-C3-C4-F5 4°; C3-C4-N7-C8 78°; N7-C8-C9-C10 89°; C8-C9-C10-C11 -179°; C9-C10-C11-C12 -179° | 2.8 |
| 5 | C2-C3-C4-F5 -59°; C3-C4-N7-C8 -81°; N7-C8-C9-C10 170°; C8-C9-C10-C11 -179°; C9-C10-C11-C12 -179° | 3.4 |